**Enthalpies of isomers, computed (gas phase, 298.15 K)**

C10H11NO (±0.5 kcal/mol):

isomer                enthalpy above the lowest of these (kcal/mol)
CC(=O)/C=N/Cc1ccccc1  0.0
O=C/C=N/CCc1ccccc1    5.4
C=C/C=N/COc1ccccc1    17.3
C=CC/N=C/Oc1ccccc1    17.7

C9H13N (±0.2 kcal/mol):

isomer                 enthalpy above the lowest of these (kcal/mol)
C(=C\C1CC1)/C=N/C1CC1  0.0
C(=C/C1CC1)/C=N/C1CC1  0.2
C(/C=C/C1CC1)=N/C1CC1  1.8
C(=C/C1CC1)/C=N\C1CC1  4.6

C16H13NO3S (±0.9 kcal/mol):

isomer                                      enthalpy above the lowest of these (kcal/mol)
O=S(=O)(c1ccccc1)[C@@H]1CCc2ccc3ncoc3c21    0.0
O=C(Oc1cccc([C@@H](O)c2cccs2)c1)c1ccc[nH]1  0.6